Geometry and vibrations, computed (isolated molecules, Å, at the energy minimum):

C#C[C@H]1C[C@H]2CCCCC[C@@H]2S1, C11H16S

Vibrational wavenumbers, cm⁻¹: 39, 98, 104, 132, 187, 239, 256, 286, 317, 356, 402, 418, 448, 468, 499, 517, 565, 647, 650, 706, 757, 774, 811, 828, 892, 907, 932, 973, 985, 1020, 1036, 1049, 1073, 1095, 1096, 1135, 1153, 1167, 1189, 1224, 1238, 1255, 1260, 1271, 1304, 1317, 1338, 1350, 1374, 1378, 1385, 1392, 1392, 1398, 1406, 1485, 1486, 1491, 1496, 1500, 1510, 2174, 3006, 3018, 3020, 3022, 3024, 3030, 3040, 3043, 3057, 3059, 3066, 3071, 3077, 3080, 3098, 3464
Zero-point energy: 154.1 kcal/mol
Entropy at 298.15 K (vibrations below 60 cm^-1 counted as 60): 440.9 J/(mol K)
Rotational constants (GHz): 1.856, 0.496, 0.413

28
C11H16S
H 1.781 0.379 1.633
C -1.366 0.818 -1.218
C 3.415 2.005 0.333
C 2.319 1.246 -0.250
C -2.190 -1.554 -0.589
C -0.351 0.901 -0.081
S 0.815 2.280 -0.408
H -3.154 -0.130 -1.882
C -2.545 -0.119 -0.975
C 1.869 0.058 0.593
C 0.505 -0.366 0.067
C 4.326 2.628 0.819
H 5.123 3.183 1.246
H -0.856 1.125 0.862
H 0.644 -0.763 -0.945
C -0.108 -1.456 0.948
C -1.619 -1.667 0.826
H -0.826 0.515 -2.120
H -1.852 -2.649 1.240
H -3.101 -2.152 -0.646
H -1.496 -1.984 -1.317
H -3.178 0.297 -0.186
H -2.141 -0.945 1.459
H 2.599 -0.752 0.547
H 0.405 -2.392 0.716
H -1.756 1.818 -1.419
H 0.126 -1.233 1.992
H 2.611 0.909 -1.245

C#C[C@H]1C[C@@H]2CCCCC[C@H]2S1, C11H16S

Vibrational wavenumbers, cm⁻¹: 38, 81, 117, 164, 190, 246, 254, 290, 322, 355, 395, 408, 452, 488, 505, 518, 629, 638, 651, 736, 761, 782, 806, 824, 868, 901, 917, 945, 972, 1009, 1034, 1048, 1062, 1089, 1100, 1145, 1156, 1175, 1181, 1204, 1236, 1249, 1256, 1286, 1307, 1315, 1332, 1338, 1370, 1376, 1387, 1393, 1393, 1399, 1407, 1482, 1486, 1491, 1496, 1500, 1510, 2167, 3015, 3017, 3020, 3024, 3026, 3029, 3038, 3043, 3058, 3066, 3071, 3077, 3080, 3089, 3099, 3463
Zero-point energy: 154.2 kcal/mol
Entropy at 298.15 K (vibrations below 60 cm^-1 counted as 60): 438.6 J/(mol K)
Rotational constants (GHz): 1.341, 0.577, 0.530

28
C11H16S
C -2.820 1.148 1.326
H 2.466 -2.332 0.042
H 1.313 1.396 -0.211
H 0.367 1.173 2.481
H -0.895 -0.575 0.347
H -0.906 -0.035 2.735
C 1.112 -0.989 0.999
C 0.271 1.078 -0.297
C -0.039 0.653 -1.730
C 0.915 -0.380 -2.321
H -1.064 0.271 -1.742
H 1.894 0.083 -2.475
C 1.120 -1.655 -1.503
H -1.619 2.494 2.386
H 0.688 -1.873 1.482
C -0.486 0.672 2.019
H 1.792 -0.541 1.728
C -0.038 -0.016 0.735
H 2.690 -0.671 -0.437
H 0.543 -0.645 -3.313
C 1.925 -1.422 -0.223
H 0.156 -2.117 -1.270
C -1.513 1.729 1.619
H -0.033 1.536 -2.373
H 1.658 -2.369 -2.128
H -4.837 0.215 0.876
C -3.891 0.645 1.092
S -0.764 2.527 0.154

C#C[C@H]1C[C@H]2CCCCO[C@H]2C1, C11H16O

Vibrational wavenumbers, cm⁻¹: 31, 75, 125, 170, 244, 260, 275, 308, 349, 376, 410, 497, 499, 508, 544, 578, 625, 644, 647, 752, 834, 849, 875, 890, 905, 959, 986, 996, 1020, 1031, 1055, 1073, 1088, 1104, 1121, 1163, 1176, 1187, 1227, 1240, 1249, 1271, 1282, 1298, 1324, 1326, 1338, 1354, 1366, 1380, 1386, 1394, 1405, 1406, 1428, 1478, 1488, 1492, 1495, 1506, 1508, 2172, 2990, 2995, 3014, 3020, 3026, 3027, 3027, 3044, 3064, 3068, 3072, 3076, 3085, 3108, 3126, 3464
Zero-point energy: 156.2 kcal/mol
Entropy at 298.15 K (vibrations below 60 cm^-1 counted as 60): 426.9 J/(mol K)
Rotational constants (GHz): 2.327, 0.535, 0.466

28
C11H16O
H -0.596 2.617 -1.068
C -0.376 1.896 -0.283
C 0.832 -0.217 0.097
C 0.942 2.167 0.447
C 0.100 -2.643 -0.321
C -1.660 -1.285 -1.582
H -2.022 -2.667 -0.005
H 0.806 -2.592 -1.156
H 0.242 -3.622 0.141
O -1.528 -0.129 -0.769
H -1.193 1.917 0.439
H 0.485 0.757 2.000
C -0.246 0.465 -0.802
H 2.191 0.728 1.550
C 0.436 -1.556 0.701
C 1.180 0.831 1.160
C -1.329 -2.567 -0.844
H 1.269 -1.891 1.323
H 1.738 2.319 -0.288
H 0.816 5.099 2.741
H 1.717 -0.379 -0.526
C 0.903 3.323 1.335
H -1.026 -1.181 -2.470
C 0.856 4.267 2.084
H -1.523 -3.403 -1.520
H -0.417 -1.413 1.370
H 0.101 0.465 -1.841
H -2.698 -1.306 -1.913

C#C[C@H]1C[C@@H]2CCCCO[C@H]2C1, C11H16O

Vibrational wavenumbers, cm⁻¹: 57, 105, 110, 136, 202, 244, 302, 327, 336, 361, 437, 447, 505, 513, 527, 554, 641, 644, 647, 751, 815, 832, 875, 904, 920, 969, 979, 993, 1022, 1049, 1068, 1075, 1100, 1111, 1130, 1154, 1175, 1180, 1229, 1242, 1266, 1268, 1278, 1288, 1310, 1328, 1332, 1341, 1368, 1376, 1385, 1393, 1398, 1406, 1424, 1482, 1492, 1495, 1501, 1510, 1512, 2173, 2960, 2976, 3019, 3027, 3031, 3033, 3049, 3059, 3061, 3066, 3079, 3083, 3102, 3111, 3126, 3466
Zero-point energy: 156.2 kcal/mol
Entropy at 298.15 K (vibrations below 60 cm^-1 counted as 60): 428.6 J/(mol K)
Rotational constants (GHz): 2.233, 0.550, 0.468

28
C11H16O
H 1.586 -1.993 -0.492
C -0.020 -0.482 -0.557
C -0.273 -0.501 1.852
H -0.813 2.981 0.099
C 0.339 1.630 -1.977
H -2.514 2.632 -0.239
H -1.779 1.142 -2.137
C -0.284 0.432 0.656
C 1.006 -3.627 3.035
C 0.769 0.187 -1.676
H 0.601 1.862 -3.009
H -1.397 2.843 -2.305
H 1.051 -4.496 3.642
H 1.820 -0.892 1.621
H 1.832 0.182 -1.419
H 0.527 1.168 0.759
H 0.921 2.319 -1.360
H 0.674 -0.423 -2.578
H -0.003 -2.613 -0.071
H -0.149 0.014 2.802
C -1.142 1.938 -1.747
O -1.520 1.107 0.574
H -1.009 -0.747 -0.934
C 0.883 -1.445 1.512
C -1.507 2.224 -0.293
H -1.212 -1.057 1.876
C 0.959 -2.635 2.351
C 0.654 -1.748 0.016